# Conformers (computed, gas phase, atoms numbered as in the SMILES, hydrogens last, ±0.1 kcal/mol)

## C[C@H](CCN)OC(=O)CCC(=O)O

conformer: shape, ΔE (kcal/mol)
1: C1-C2-C3-C4 173°; C2-C3-C4-N5 139°; C3-C4-N5-H22 -179°; C1-C2-O6-C7 -91°; C2-O6-C7-O8 7°; hydrogen bond O13-H···N5 1.83 Å, 0.00
2: C1-C2-C3-C4 61°; C2-C3-C4-N5 62°; C3-C4-N5-H22 172°; C1-C2-O6-C7 -81°; C2-O6-C7-O8 0°, 4.76
3: C1-C2-C3-C4 -56°; C2-C3-C4-N5 -172°; C3-C4-N5-H22 -62°; C1-C2-O6-C7 -151°; C2-O6-C7-O8 1°, 5.01
4: C1-C2-C3-C4 59°; C2-C3-C4-N5 61°; C3-C4-N5-H22 -70°; C1-C2-O6-C7 -154°; C2-O6-C7-O8 3°, 5.29
5: C1-C2-C3-C4 101°; C2-C3-C4-N5 -62°; C3-C4-N5-H22 -54°; C1-C2-O6-C7 -161°; C2-O6-C7-O8 3°, 5.85

## CC(=O)N[C@]1(N)NCCCS1

1: C1-C2-N4-C5 174°; C2-N4-C5-N6 169°; N4-C5-N6-H16 -100°; N4 on C5 equatorial; N6 on C5 axial; hydrogen bond N7-H···O3 2.00 Å, 0.00
2: C1-C2-N4-C5 173°; C2-N4-C5-N6 -48°; N4-C5-N6-H16 58°; N4 on C5 equatorial; N6 on C5 axial; hydrogen bond N6-H···O3 2.26 Å, 0.55
3: C1-C2-N4-C5 172°; C2-N4-C5-N6 -48°; N4-C5-N6-H16 -60°; N4 on C5 axial; N6 on C5 equatorial; hydrogen bond N6-H···O3 2.25 Å, 1.34
4: C1-C2-N4-C5 -170°; C2-N4-C5-N6 -48°; N4-C5-N6-H16 57°; N4 on C5 equatorial; N6 on C5 axial; hydrogen bond N6-H···O3 2.17 Å, 1.41
5: C1-C2-N4-C5 -172°; C2-N4-C5-N6 46°; N4-C5-N6-H16 -55°; N4 on C5 axial; N6 on C5 equatorial; hydrogen bond N6-H···O3 2.21 Å, 1.42

## NC(=O)N1CCO[C@H](C=O)C1

1: H12-N1-C2-O3 14°; N1-C2-N4-C5 -171°; O7-C8-C9-O10 -160°, 0.00
2: H12-N1-C2-O3 -14°; N1-C2-N4-C5 168°; O7-C8-C9-O10 -166°, 0.08
3: H12-N1-C2-O3 148°; N1-C2-N4-C5 168°; O7-C8-C9-O10 -158°, 0.16
4: H12-N1-C2-O3 -13°; N1-C2-N4-C5 31°; O7-C8-C9-O10 -155°, 0.84
5: H12-N1-C2-O3 147°; N1-C2-N4-C5 -28°; O7-C8-C9-O10 -167°, 1.07